Computed positions (Å) and forces (kJ/mol/Å, ±0.9), distorted molecules. Atoms in the order of the SMILES, hydrogens last

C=C[C@H]1C[C@@H]1C(C)(C)C

Energy above the relaxed shape: 49.6 kJ/mol

C1: at (-0.573, -2.458, 2.668); force (318.7, -20.7, -41.3)
C2: at (-0.933, -1.288, 2.162); force (-137.2, 61.1, -5.2)
C3: at (-0.085, -0.297, 1.465); force (56.3, -82.2, -150.3)
C4: at (1.286, -0.619, 0.858); force (-173.8, -282.9, 89.3)
C5: at (0.146, -0.459, -0.070); force (-48.4, 70.5, 118.3)
C6: at (0.011, 0.670, -1.053); force (5.1, 110.5, 77.6)
C7: at (0.703, 1.959, -0.566); force (153.5, -171.0, 151.7)
C8: at (0.670, 0.212, -2.321); force (-51.0, 120.5, -155.4)
C9: at (-1.468, 1.017, -1.264); force (52.6, -208.9, -27.6)
H10: at (-1.231, -3.116, 3.168); force (-57.2, -50.1, 27.9)
H11: at (0.552, -2.761, 2.604); force (-211.1, 39.6, 20.9)
H12: at (-2.018, -1.011, 2.237); force (103.3, -15.4, -4.6)
H13: at (-0.190, 0.706, 1.791); force (-17.3, 71.1, 20.8)
H14: at (1.994, 0.110, 0.959); force (163.5, 154.6, 8.9)
H15: at (1.609, -1.662, 1.053); force (4.7, 87.9, -28.0)
H16: at (-0.262, -1.366, -0.448); force (-23.4, -69.4, -18.1)
H17: at (0.361, 2.308, 0.411); force (-29.5, -12.5, -7.5)
H18: at (0.590, 2.744, -1.239); force (-24.3, 123.4, -126.6)
H19: at (1.805, 1.782, -0.419); force (-86.8, 18.7, -33.1)
H20: at (1.702, -0.036, -2.198); force (65.4, -18.9, 28.1)
H21: at (0.163, -0.633, -2.769); force (-14.9, -23.8, -0.4)
H22: at (0.628, 1.046, -3.069); force (5.6, -63.5, 41.1)
H23: at (-1.589, 1.760, -2.009); force (-13.4, 72.9, -73.9)
H24: at (-1.898, 1.337, -0.349); force (-42.2, 35.8, 81.8)
H25: at (-1.987, 0.090, -1.580); force (1.8, 52.3, 5.6)

Nc1ccc(CC(=O)c2ccco2)cc1

Energy above the relaxed shape: 46.0 kJ/mol

N1: at (-3.948, -1.545, 1.040); force (115.6, -17.0, -123.8)
C2: at (-2.816, -0.873, 0.413); force (-541.6, 370.5, 572.2)
C3: at (-2.015, -1.424, -0.423); force (276.6, -259.4, -313.0)
C4: at (-1.000, -0.686, -1.017); force (67.3, 67.9, -34.2)
C5: at (-0.827, 0.664, -0.728); force (17.3, -63.6, -35.9)
C6: at (0.291, 1.470, -1.344); force (1.0, -0.5, -1.4)
C7: at (1.356, 1.729, -0.300); force (0.7, 1.1, 1.9)
O8: at (1.392, 2.756, 0.349); force (0.0, 0.4, -0.2)
C9: at (2.333, 0.665, -0.040); force (1.6, -1.1, 1.3)
C10: at (3.312, 0.551, 0.901); force (-2.7, 0.2, -1.9)
C11: at (3.936, -0.708, 0.678); force (1.9, -0.6, 1.0)
C12: at (3.292, -1.263, -0.383); force (0.1, 1.7, 0.8)
O13: at (2.315, -0.446, -0.836); force (-0.6, -0.4, -0.5)
C14: at (-1.699, 1.259, 0.186); force (-58.9, 13.8, 54.8)
C15: at (-2.716, 0.530, 0.783); force (101.2, -98.9, -116.5)
H16: at (-3.790, -2.538, 1.089); force (-15.6, -7.6, 11.7)
H17: at (-4.269, -1.187, 1.924); force (34.3, 18.0, -5.2)
H18: at (-2.137, -2.472, -0.670); force (8.0, -2.2, -6.9)
H19: at (-0.328, -1.171, -1.714); force (0.1, 3.4, 0.7)
H20: at (0.715, 0.933, -2.191); force (-0.5, -0.6, 0.4)
H21: at (-0.068, 2.442, -1.677); force (-1.2, -0.4, 0.6)
H22: at (3.537, 1.287, 1.652); force (0.2, -0.1, 0.0)
H23: at (4.752, -1.146, 1.225); force (-0.9, 0.7, -0.5)
H24: at (3.411, -2.191, -0.910); force (0.1, -1.1, -0.5)
H25: at (-1.573, 2.304, 0.435); force (2.3, 3.1, -1.0)
H26: at (-3.387, 1.012, 1.482); force (-6.5, -27.4, -3.8)

COc1ccc(CC(=O)/N=C/Br)cc1

Energy above the relaxed shape: 63.5 kJ/mol

C1: at (3.196, -1.808, 1.322); force (141.4, -59.9, -127.5)
O2: at (2.415, -1.999, 0.135); force (12.7, 56.4, 62.9)
C3: at (1.524, -1.002, -0.135); force (-15.6, 81.8, 79.9)
C4: at (0.750, -1.213, -1.284); force (-72.3, 303.3, 154.9)
C5: at (-0.186, -0.253, -1.652); force (156.5, 26.2, 209.7)
C6: at (-0.310, 0.910, -0.830); force (-412.5, -9.0, -519.3)
C7: at (-1.451, 1.900, -1.260); force (20.7, -98.9, 221.5)
C8: at (-2.797, 1.278, -0.860); force (68.0, -0.4, -78.9)
O9: at (-3.583, 0.855, -1.663); force (-35.9, -11.6, -26.7)
N10: at (-3.055, 1.234, 0.512); force (-9.0, 91.9, -3.8)
C11: at (-2.771, 0.217, 1.157); force (80.8, -171.0, -14.8)
Br12: at (-3.022, 0.091, 2.994); force (-19.6, 7.2, 69.2)
C13: at (0.402, 1.106, 0.237); force (216.2, 33.2, 344.7)
C14: at (1.333, 0.174, 0.661); force (156.9, -204.1, -19.5)
H15: at (3.851, -2.705, 1.379); force (-41.9, 66.2, -5.4)
H16: at (3.844, -0.902, 1.235); force (-56.3, -57.1, 13.2)
H17: at (2.584, -1.787, 2.189); force (-57.8, 22.9, 74.7)
H18: at (0.915, -2.036, -1.841); force (45.1, -254.6, -164.0)
H19: at (-0.759, -0.403, -2.514); force (-85.4, 3.0, -101.3)
H20: at (-1.373, 2.827, -0.701); force (23.9, 19.7, -2.1)
H21: at (-1.475, 2.088, -2.296); force (4.5, 11.9, -113.0)
H22: at (-2.317, -0.732, 0.780); force (-37.0, 83.6, 3.1)
H23: at (0.268, 1.957, 0.866); force (-17.6, 58.1, 13.8)
H24: at (1.963, 0.325, 1.560); force (-65.7, 1.1, -71.2)